**Table of single atoms of C, H, N and O, C8H5N5O3, calculated**

Start (Å):
C (-2.35, -1.55, 0.06); O (-0.04, -1.49, 0.06); C (0.84, -1.46, -0.04); C (2.19, -1.52, -0.08); O (2.41, -0.63, -0.08); H (2.57, 0.39, -0.09); C (2.37, 1.53, -0.10); O (1.28, 1.63, -0.02); H (0.02, 1.66, -0.08); N (-1.05, 1.61, 0.01); N (-2.11, 1.68, -0.08); H (-2.33, 0.70, -0.02); H (-2.38, -0.54, -0.05); C (-2.45, -1.65, -1.19); H (-2.42, -1.57, -2.45); C (-2.45, 1.60, -1.23); C (-2.41, 1.64, -2.42); C (2.44, -1.54, -1.31); N (2.44, -1.55, -2.32); N (2.32, 1.57, -1.13); N (2.44, 1.64, -2.41)

Relaxed: C3HNO2, C2H2N2, C2H2, CO and N2
Energy released: 56.2 eV, ±2%

**Wheel of single atoms of Cl and Na, Na21Cl5**

Start (Å):
Na 6.24 2.15 -0.09
Na 5.16 4.24 -0.01
Na 3.40 6.04 -0.07
Na 1.15 6.64 -0.00
Na -1.37 6.59 0.09
Na -3.49 6.00 -0.07
Na -5.17 4.30 -0.02
Na -6.24 2.13 0.06
Na -7.00 0.05 -0.03
Na -6.18 -2.25 -0.03
Na -5.12 -4.25 -0.03
Na -3.39 -6.04 -0.05
Na -1.24 -6.58 0.08
Na 1.25 -6.51 -0.12
Na 3.57 -6.06 -0.06
Na 5.16 -4.23 0.10
Na 6.37 -2.41 0.10
Cl -4.60 -0.02 0.05
Cl -2.34 0.03 -0.02
Cl 0.01 0.00 0.01
Cl 2.32 -0.04 0.09
Cl 4.54 0.06 -0.01
Na 0.14 -4.63 -0.06
Na 0.12 -2.33 0.04
Na -0.03 2.25 -0.01
Na 0.04 4.58 -0.03

Relaxed: Na21Cl5
Energy released: 31.8 eV, ±2%

Heated to 2200 K, 1.5 ps at each temperature: Na15Cl5, 2 Na2 and 2 Na